Calculated positions (pm) and forces (nN, ±0.014), one bond to hydrogen stretched or pressed. Atoms in the order of the SMILES, hydrogens last

molecule	bond	relaxed length (pm)	length (pm)	force on H, away from its neighbour (nN)	energy above the relaxed shape (zJ)
COC/C=C/C=C\C=C\[C@H]1CO1	C3–H16	109.1	130.8	-6.220	83
C[Si](C)(C)[C@H](O)CC(=O)CC(F)(F)F	C4–H21	109.1	120.0	-4.254	26

# COC/C=C/C=C\C=C\[C@H]1CO1

C1: at (29.4, -336.5, 256.1); force (0.037, 0.114, 0.003)
O2: at (-92.4, -383.9, 202.9); force (-0.441, 0.018, -0.274)
C3: at (-160.4, -284.6, 128.1); force (-4.591, -2.200, -0.966)
C4: at (-91.0, -250.8, 0.1); force (-0.305, -0.193, 0.035)
C5: at (-48.0, -127.6, -30.8); force (-0.021, 0.020, 0.057)
C6: at (18.6, -95.5, -155.5); force (0.008, -0.015, 0.014)
C7: at (65.8, 25.8, -191.2); force (0.003, -0.006, 0.018)
C8: at (59.0, 146.5, -111.4); force (-0.007, -0.039, 0.005)
C9: at (110.8, 263.4, -151.8); force (0.013, 0.001, 0.014)
C10: at (104.1, 387.1, -71.4); force (-0.002, 0.056, 0.026)
C11: at (-23.1, 456.9, -47.8); force (0.041, -0.011, -0.002)
O12: at (38.0, 378.4, 54.6); force (0.009, 0.002, -0.015)
H13: at (12.7, -248.9, 319.7); force (0.005, 0.006, 0.011)
H14: at (71.1, -416.8, 316.1); force (-0.017, -0.010, -0.012)
H15: at (100.3, -309.3, 177.5); force (-0.007, -0.006, 0.008)
H16: at (-278.6, -335.0, 103.9); force (5.608, 2.429, 1.160)
H17: at (-173.4, -194.0, 188.4); force (-0.267, -0.138, -0.026)
H18: at (-75.1, -332.5, -69.4); force (0.015, -0.028, -0.012)
H19: at (-63.7, -48.0, 41.2); force (-0.020, 0.008, -0.006)
H20: at (31.1, -177.7, -225.1); force (-0.004, 0.010, 0.006)
H21: at (114.2, 35.1, -287.8); force (0.000, -0.001, -0.006)
H22: at (11.2, 143.3, -14.3); force (0.007, 0.018, -0.017)
H23: at (161.7, 270.7, -247.3); force (-0.010, -0.003, -0.009)
H24: at (194.3, 447.5, -69.5); force (-0.020, -0.022, -0.002)
H25: at (-23.3, 563.6, -29.7); force (-0.001, 0.004, 0.005)
H26: at (-113.2, 414.3, -89.8); force (-0.031, -0.017, -0.011)

# C[Si](C)(C)[C@H](O)CC(=O)CC(F)(F)F

C1: at (-144.2, -326.1, -44.8); force (0.002, -0.021, 0.017)
Si2: at (-73.8, -159.7, -89.3); force (-0.076, 0.018, 0.104)
C3: at (83.2, -178.8, -189.3); force (-0.066, 0.065, -0.021)
C4: at (-199.0, -58.0, -183.1); force (-2.991, 0.763, 2.259)
C5: at (-31.5, -68.9, 71.7); force (0.018, -0.027, 0.003)
O6: at (-153.3, -60.1, 146.3); force (0.010, -0.005, -0.002)
C7: at (28.1, 69.2, 49.1); force (0.031, -0.003, 0.013)
C8: at (59.1, 141.3, 178.1); force (-0.012, 0.023, -0.054)
O9: at (45.5, 88.9, 286.5); force (-0.012, -0.037, 0.040)
C10: at (102.6, 287.1, 172.6); force (0.049, 0.019, -0.030)
C11: at (208.5, 319.5, 70.5); force (-0.023, -0.029, -0.015)
F12: at (162.8, 311.7, -55.2); force (-0.003, -0.003, 0.007)
F13: at (254.6, 443.6, 87.8); force (0.016, 0.025, 0.008)
F14: at (313.0, 236.2, 79.6); force (-0.003, -0.003, 0.007)
H15: at (-71.7, -386.4, 10.1); force (0.001, 0.006, -0.010)
H16: at (-232.3, -314.0, 18.3); force (0.003, 0.005, -0.007)
H17: at (-173.3, -381.8, -134.0); force (-0.003, -0.005, 0.000)
H18: at (125.4, -82.3, -217.6); force (-0.002, -0.012, -0.003)
H19: at (63.4, -234.1, -281.2); force (0.004, -0.008, -0.013)
H20: at (159.1, -233.7, -133.5); force (0.035, -0.024, 0.028)
H21: at (-293.5, -33.5, -113.3); force (3.348, -0.871, -2.476)
H22: at (-234.9, -111.7, -271.0); force (-0.142, 0.016, 0.051)
H23: at (-156.7, 36.5, -217.3); force (-0.116, 0.070, 0.074)
H24: at (41.6, -128.9, 127.5); force (-0.026, 0.029, -0.020)
H25: at (-128.9, -32.4, 235.1); force (0.002, 0.006, 0.012)
H26: at (120.8, 62.8, -8.8); force (-0.019, -0.002, 0.005)
H27: at (-39.6, 132.3, -9.2); force (-0.001, 0.000, 0.007)
H28: at (140.5, 314.6, 270.6); force (0.007, -0.003, 0.029)
H29: at (15.8, 349.0, 150.1); force (-0.030, 0.007, -0.004)